**Calculated bond dissociation enthalpies of COC(O)CCC(C)=O (gas phase, 298.15 K, ±2 kJ/mol)**

bond: radicals formed; bond dissociation enthalpy (kJ/mol)
C-O: methyl radical ([CH3]) + CC(=O)CCC([O])O; 359
C-O: methoxy radical (C[O]) + CC(=O)CC[CH]O; 375
C-O: CO[CH]CCC(C)=O + hydroxyl radical ([OH]); 424
C-C: CO[CH]O + [CH2]CC(C)=O; 384
C-C: [CH2]C(O)OC + [CH2]C(C)=O; 368
C-C: [CH2]CC(O)OC + acetyl radical (C[C]=O); 359
C-C: COC(O)CC[C]=O + methyl radical ([CH3]); 362
C-H: [CH2]OC(O)CCC(C)=O + hydrogen atom ([H]); 406
C-H: CO[C](O)CCC(C)=O + hydrogen atom ([H]); 401
O-H: COC([O])CCC(C)=O + hydrogen atom ([H]); 448
C-H: COC(O)[CH]CC(C)=O + hydrogen atom ([H]); 416
C-H: COC(O)C[CH]C(C)=O + hydrogen atom ([H]); 385
C-H: [CH2]C(=O)CCC(O)OC + hydrogen atom ([H]); 407